**Enthalpies of isomers (calculated, isolated molecules, 298.15 K)**

C14H17NO3 (±0.3 kcal/mol)

{"isomer": "C=C[C@H](N/C=C/c1ccc(OC)cc1)C(=O)OC", "enthalpy_above_the_lowest_of_these_kcal_per_mol": 0.0}
{"isomer": "C=C[C@H](N/C=C\\c1ccc(OC)cc1)C(=O)OC", "enthalpy_above_the_lowest_of_these_kcal_per_mol": 0.2}

C12H20N2OS3 (±0.3 kcal/mol)

{"isomer": "C1C[C@H]2NC[C@@H](SC[C@H]3N[C@@H]4CS[C@H]4O3)[C@@H]2CS1", "enthalpy_above_the_lowest_of_these_kcal_per_mol": 30.2}
{"isomer": "C1C[C@H]2NC[C@H](SC[C@H]3N[C@@H]4CS[C@H]4O3)[C@H]2CS1", "enthalpy_above_the_lowest_of_these_kcal_per_mol": 29.9}
{"isomer": "C1C[C@H]2NC[C@H](SC[C@H]3N[C@H]4CS[C@H]4O3)[C@@H]2CS1", "enthalpy_above_the_lowest_of_these_kcal_per_mol": 0.0}

C7H8N2O2 (±0.5 kcal/mol)

{"isomer": "C#CN1C[C@H](C(N)=O)CC1=O", "enthalpy_above_the_lowest_of_these_kcal_per_mol": 49.9}
{"isomer": "Nc1ccc(NC(=O)O)cc1", "enthalpy_above_the_lowest_of_these_kcal_per_mol": 0.0}
{"isomer": "N#CN1CC[C@H](C=O)CC1=O", "enthalpy_above_the_lowest_of_these_kcal_per_mol": 38.3}
{"isomer": "C=CCc1cc(=O)[nH]c(=O)[nH]1", "enthalpy_above_the_lowest_of_these_kcal_per_mol": 8.7}
{"isomer": "CC(=O)Nc1cc[nH]c(=O)c1", "enthalpy_above_the_lowest_of_these_kcal_per_mol": 8.0}
{"isomer": "C#C[C@H]1CC(=O)N(C(N)=O)C1", "enthalpy_above_the_lowest_of_these_kcal_per_mol": 32.2}
{"isomer": "CC(=O)Nc1ccnc(O)c1", "enthalpy_above_the_lowest_of_these_kcal_per_mol": 6.8}
{"isomer": "O=c1cc(C2CC2)[nH]c(=O)[nH]1", "enthalpy_above_the_lowest_of_these_kcal_per_mol": 14.9}
{"isomer": "CC(=O)[C@H]1CC(=O)N(C#N)C1", "enthalpy_above_the_lowest_of_these_kcal_per_mol": 31.7}
{"isomer": "CC(=O)N1C[C@H](C#N)CC1=O", "enthalpy_above_the_lowest_of_these_kcal_per_mol": 12.8}
{"isomer": "C=C(C)c1cc(=O)[nH]c(=O)[nH]1", "enthalpy_above_the_lowest_of_these_kcal_per_mol": 5.4}
{"isomer": "N#C[C@H]1CCN(C=O)C(=O)C1", "enthalpy_above_the_lowest_of_these_kcal_per_mol": 17.9}

C5H11NOS (±0.18 kcal/mol)

{"isomer": "C/N=C(/COC)SC", "enthalpy_above_the_lowest_of_these_kcal_per_mol": 0.0}
{"isomer": "C/N=C(\\COC)SC", "enthalpy_above_the_lowest_of_these_kcal_per_mol": 1.0}

C8H12BClN2O3 (±0.2 kcal/mol)

{"isomer": "CO[C@]1(Cl)Cc2nc[nH]c2[C@@H](B(O)O)C1", "enthalpy_above_the_lowest_of_these_kcal_per_mol": 0.0}
{"isomer": "CO[C@]1(Cl)Cc2nc[nH]c2[C@H](B(O)O)C1", "enthalpy_above_the_lowest_of_these_kcal_per_mol": 1.3}

C6H12N2OS (±0.2 kcal/mol)

{"isomer": "CO[C@]12S[C@H]1CC[C@@H]2NN", "enthalpy_above_the_lowest_of_these_kcal_per_mol": 0.0}
{"isomer": "CO[C@]12S[C@H]1CC[C@H]2NN", "enthalpy_above_the_lowest_of_these_kcal_per_mol": 0.6}